Computed geometry and vibrations (gas phase, Å, at the energy minimum):

NC(=O)[C@H]1CCC[C@H](C(N)=O)C1, C8H14N2O2

Harmonic vibrations (cm^-1): 31, 45, 75, 130, 168, 206, 221, 260, 277, 306, 325, 392, 416, 476, 494, 530, 553, 583, 619, 646, 712, 758, 803, 808, 866, 893, 918, 938, 970, 1034, 1062, 1074, 1091, 1096, 1120, 1141, 1170, 1212, 1246, 1280, 1298, 1303, 1326, 1340, 1368, 1378, 1384, 1389, 1416, 1446, 1482, 1494, 1498, 1510, 1626, 1628, 1750, 1764, 3020, 3022, 3035, 3043, 3045, 3059, 3075, 3082, 3096, 3107, 3599, 3611, 3739, 3750
Zero-point energy: 6.114 eV
Entropy at 298.15 K (vibrations below 60 cm^-1 counted as 60): 454.1 J/(mol K)
Rotational constants (GHz): 1.589, 0.656, 0.529

26
NC(=O)[C@H]1CCC[C@H](C(N)=O)C1 C8H14N2O2
N 1.0005 -2.9863 0.5490
C 1.2133 -1.6448 0.4804
O 1.7838 -1.0480 1.3764
C 0.7117 -0.9596 -0.7889
C -0.7259 -1.3413 -1.1652
C -1.7355 -0.7757 -0.1721
C -1.6000 0.7395 -0.0602
C -0.1816 1.1172 0.3448
C -0.0012 2.6192 0.4268
N 0.9152 3.0243 1.3478
O -0.6034 3.4035 -0.2828
C 0.8348 0.5553 -0.6587
H 1.4214 -3.4858 1.3106
H 0.6390 -3.5023 -0.2287
H 1.3820 -1.2986 -1.5855
H -0.9301 -0.9269 -2.1556
H -0.8425 -2.4226 -1.2546
H -1.5761 -1.2332 0.8092
H -2.7463 -1.0407 -0.4839
H -1.8293 1.2112 -1.0178
H -2.3124 1.1354 0.6643
H 0.0418 0.6859 1.3230
H 1.4695 2.3550 1.8478
H 1.1783 3.9925 1.3645
H 0.6455 1.0089 -1.6346
H 1.8474 0.8178 -0.3560

NC(=O)[C@H]1CCC[C@@H](C(N)=O)C1, C8H14N2O2

Harmonic vibrations (cm^-1): 9, 23, 86, 92, 112, 115, 138, 221, 252, 284, 302, 321, 370, 473, 506, 518, 579, 593, 636, 636, 748, 777, 802, 842, 887, 888, 915, 964, 966, 1028, 1059, 1083, 1091, 1092, 1116, 1138, 1170, 1217, 1257, 1269, 1295, 1300, 1328, 1349, 1365, 1377, 1378, 1385, 1429, 1438, 1492, 1494, 1498, 1512, 1624, 1626, 1764, 1768, 3003, 3006, 3014, 3037, 3040, 3042, 3079, 3090, 3094, 3101, 3610, 3612, 3755, 3756
Zero-point energy: 6.089 eV
Entropy at 298.15 K (vibrations below 60 cm^-1 counted as 60): 472.8 J/(mol K)
Rotational constants (GHz): 1.540, 0.542, 0.474

26
NC(=O)[C@H]1CCC[C@@H](C(N)=O)C1 C8H14N2O2
N -3.0691 -1.1903 -1.4946
C -1.8192 -0.7292 -1.7717
O -1.5102 -0.3257 -2.8760
C -0.8384 -0.7479 -0.6148
C 0.4147 -1.5288 -1.0101
C 1.4550 -1.4965 0.1023
C 1.8089 -0.0658 0.4880
C 0.5593 0.7185 0.8894
C 0.9306 2.1570 1.1942
N 0.5971 2.6026 2.4357
O 1.4862 2.8689 0.3802
C -0.4763 0.6900 -0.2364
H -3.3270 -1.5014 -0.5794
H -3.7588 -1.1680 -2.2234
H -1.3028 -1.2357 0.2499
H 0.8181 -1.0760 -1.9175
H 0.1486 -2.5589 -1.2548
H 2.3523 -2.0296 -0.2131
H 1.0675 -2.0245 0.9797
H 2.5306 -0.0581 1.3069
H 2.2720 0.4499 -0.3553
H 0.1240 0.2567 1.7830
H 0.8229 3.5490 2.6808
H 0.1484 2.0115 3.1063
H -0.0620 1.1930 -1.1114
H -1.3724 1.2390 0.0622

NC(=O)[C@H]1CCC[C@@H](CO)C1, C8H15NO2

Harmonic vibrations (cm^-1): 23, 89, 110, 130, 156, 211, 235, 242, 259, 312, 338, 375, 434, 478, 492, 537, 583, 635, 758, 804, 852, 876, 894, 922, 945, 981, 993, 1059, 1070, 1086, 1094, 1114, 1122, 1159, 1172, 1208, 1246, 1261, 1277, 1296, 1305, 1317, 1334, 1359, 1374, 1385, 1393, 1406, 1433, 1458, 1490, 1493, 1498, 1511, 1524, 1626, 1763, 2993, 3004, 3011, 3014, 3020, 3028, 3038, 3042, 3067, 3077, 3091, 3094, 3606, 3748, 3863
Zero-point energy: 6.273 eV
Entropy at 298.15 K (vibrations below 60 cm^-1 counted as 60): 441.9 J/(mol K)
Rotational constants (GHz): 1.543, 0.713, 0.548

26
NC(=O)[C@H]1CCC[C@@H](CO)C1 C8H15NO2
N -2.9442 1.4161 -1.3380
C -2.4414 0.7960 -0.2348
O -3.1586 0.2374 0.5736
C -0.9327 0.8353 -0.0936
C -0.5375 1.2024 1.3344
C 0.9748 1.1511 1.5151
C 1.5342 -0.2128 1.1263
C 1.1489 -0.5814 -0.3028
C 1.7012 -1.9416 -0.6713
O 1.4268 -2.1823 -2.0461
C -0.3659 -0.5365 -0.4736
H -2.3410 1.7795 -2.0494
H -3.9233 1.3125 -1.5330
H -0.5239 1.5842 -0.7807
H -1.0233 0.4959 2.0101
H -0.9186 2.1942 1.5835
H 1.4434 1.9198 0.8930
H 1.2330 1.3829 2.5491
H 2.6210 -0.2214 1.2350
H 1.1376 -0.9724 1.8083
H 1.5992 0.1491 -0.9849
H 2.7797 -1.9624 -0.4858
H 1.2314 -2.7072 -0.0438
H 1.7353 -3.0612 -2.2685
H -0.6307 -0.7911 -1.5002
H -0.8255 -1.2863 0.1781

NC(=O)[C@H]1CCC[C@@H](F)C1, C7H12FNO

Harmonic vibrations (cm^-1): 23, 107, 146, 167, 180, 254, 309, 331, 354, 408, 476, 493, 545, 591, 636, 763, 803, 857, 888, 903, 935, 964, 995, 1055, 1074, 1084, 1101, 1116, 1165, 1180, 1227, 1257, 1284, 1297, 1315, 1346, 1356, 1376, 1382, 1404, 1414, 1437, 1493, 1496, 1500, 1516, 1627, 1767, 3015, 3023, 3029, 3044, 3046, 3051, 3087, 3095, 3101, 3108, 3610, 3754
Zero-point energy: 5.168 eV
Entropy at 298.15 K (vibrations below 60 cm^-1 counted as 60): 406.8 J/(mol K)
Rotational constants (GHz): 2.257, 0.830, 0.703

22
NC(=O)[C@H]1CCC[C@@H](F)C1 C7H12FNO
N -0.1043 -1.2379 2.9546
C -0.3274 -1.4200 1.6256
O -0.7833 -2.4554 1.1804
C 0.0391 -0.2528 0.7287
C 1.0647 -0.7013 -0.3136
C 1.3850 0.4264 -1.2876
C 0.1187 0.9482 -1.9618
C -0.8795 1.3876 -0.9162
F -2.0467 1.8183 -1.5443
C -1.2258 0.2695 0.0412
H 0.2067 -0.3599 3.3198
H -0.3838 -1.9642 3.5882
H 0.4756 0.5502 1.3322
H 0.6463 -1.5556 -0.8489
H 1.9726 -1.0457 0.1841
H 1.8733 1.2447 -0.7499
H 2.0925 0.0819 -2.0414
H -0.3396 0.1582 -2.5609
H 0.3424 1.7823 -2.6264
H -0.4906 2.2495 -0.3656
H -1.9495 0.6252 0.7756
H -1.6863 -0.5494 -0.5138

NC(=O)[C@H]1CCC[C@@H](N)C1, C7H14N2O

Harmonic vibrations (cm^-1): 22, 106, 116, 149, 173, 237, 264, 309, 334, 354, 415, 462, 495, 548, 592, 634, 760, 796, 849, 873, 884, 898, 933, 966, 994, 1058, 1070, 1084, 1092, 1120, 1145, 1158, 1197, 1252, 1259, 1299, 1306, 1320, 1352, 1366, 1375, 1383, 1387, 1430, 1434, 1487, 1492, 1497, 1509, 1626, 1658, 1762, 3004, 3012, 3014, 3022, 3024, 3037, 3074, 3079, 3088, 3092, 3483, 3569, 3611, 3756
Zero-point energy: 5.836 eV
Entropy at 298.15 K (vibrations below 60 cm^-1 counted as 60): 417.9 J/(mol K)
Rotational constants (GHz): 2.271, 0.839, 0.711

24
NC(=O)[C@H]1CCC[C@@H](N)C1 C7H14N2O
N -0.7396 0.7419 -3.2291
C -0.1433 1.1220 -2.0676
O 0.3280 2.2337 -1.9178
C -0.0967 0.0730 -0.9746
C 1.3588 -0.2705 -0.6531
C 1.4428 -1.2602 0.5021
C 0.7282 -0.7294 1.7391
C -0.7223 -0.3818 1.4409
N -1.3628 0.0963 2.6632
C -0.8034 0.6020 0.2749
H -0.7895 1.4041 -3.9814
H -1.1308 -0.1711 -3.3476
H -0.6062 -0.8350 -1.3150
H 1.8524 -0.6725 -1.5398
H 1.8718 0.6574 -0.3913
H 0.9868 -2.2086 0.2023
H 2.4868 -1.4739 0.7333
H 0.7617 -1.4528 2.5536
H 1.2357 0.1760 2.0900
H -1.2390 -1.3039 1.1529
H -0.9113 0.9509 2.9683
H -2.3300 0.3349 2.4827
H -0.3276 1.5437 0.5622
H -1.8504 0.8240 0.0516

NC(=O)[C@H]1CCC[C@H](O)C1, C7H13NO2

Harmonic vibrations (cm^-1): 22, 99, 158, 168, 182, 240, 274, 297, 313, 393, 428, 490, 508, 588, 624, 689, 758, 788, 835, 874, 908, 918, 936, 1011, 1035, 1054, 1073, 1091, 1108, 1136, 1164, 1216, 1223, 1276, 1281, 1303, 1338, 1364, 1377, 1380, 1392, 1407, 1431, 1441, 1480, 1488, 1494, 1506, 1625, 1760, 3009, 3025, 3036, 3040, 3047, 3051, 3065, 3082, 3092, 3100, 3607, 3752, 3839
Zero-point energy: 5.498 eV
Entropy at 298.15 K (vibrations below 60 cm^-1 counted as 60): 411.6 J/(mol K)
Rotational constants (GHz): 2.354, 0.884, 0.788

23
NC(=O)[C@H]1CCC[C@H](O)C1 C7H13NO2
N 1.3057 -2.9219 -0.7001
C 1.3397 -1.8547 0.1420
O 2.1547 -1.7674 1.0423
C 0.2960 -0.7856 -0.1104
C -0.5436 -0.5703 1.1498
C -1.5535 0.5530 0.9461
C -0.8583 1.8448 0.5306
C 0.0109 1.6471 -0.7052
O -0.7773 1.3024 -1.8462
C 1.0004 0.5139 -0.5068
H 0.6775 -2.9532 -1.4783
H 2.0137 -3.6272 -0.6062
H -0.3600 -1.0907 -0.9291
H -1.0543 -1.4962 1.4198
H 0.1346 -0.3269 1.9707
H -2.1209 0.7158 1.8629
H -2.2686 0.2632 0.1734
H -1.5904 2.6334 0.3382
H -0.2188 2.1988 1.3438
H 0.5638 2.5683 -0.9137
H -1.4250 1.9964 -1.9825
H 1.5715 0.3747 -1.4257
H 1.7023 0.7822 0.2848